## Computed bond strengths of C#CCc1ccc(C#N)o1 (isolated molecules, 298.15 K, machine-learned potential, ±0.5 kcal/mol)

bond	radicals formed	bond dissociation enthalpy (kcal/mol)
C-C	C#CCc1cc[c]o1 + [C]#N	137.2
C-H	[C]#CCc1ccc(C#N)o1 + hydrogen atom ([H])	133.0
C-H	C#CCc1c[c]c(C#N)o1 + hydrogen atom ([H])	120.3
C-H	C#CCc1[c]cc(C#N)o1 + hydrogen atom ([H])	120.1
C-C	[C]#C + [CH2]c1ccc(C#N)o1	106.4
C-C	C#C[CH2] + N#Cc1cc[c]o1	99.0
C-H	C#C[CH]c1ccc(C#N)o1 + hydrogen atom ([H])	76.9